Relaxed molecules: calculated positions (bohr); atoms in no particular order

14
C4H6ClNOS
H -4.452 -1.643 -3.656
O -2.084 -3.378 2.348
C -4.647 -1.895 -1.628
Cl 4.485 2.736 4.556
H 5.895 4.699 0.798
C 3.172 1.983 -0.328
C 4.578 3.246 1.350
S -1.860 -3.401 -0.426
H 3.377 2.460 -2.305
N 0.087 -1.046 -1.448
C 1.379 0.010 0.308
H 1.143 -0.541 2.280
H -6.220 -3.140 -1.189
H -4.855 -0.092 -0.663

Bonds of each atom but hydrogen, with their lengths:
O2: S8 2.783
C3: H1 2.053, S8 3.388, H13 2.054, H14 2.056
Cl4: C7 3.248
C6: C7 2.527, H9 2.044, C11 2.741
C7: Cl4 3.248, H5 2.037, C6 2.527
S8: O2 2.783, C3 3.388, N10 3.222
N10: S8 3.222, C11 2.422
C11: C6 2.741, N10 2.422, H12 2.061

Double bonds: O2=S8, C6=C7, N10=C11

N10=C11 E: S8 and C6 on opposite sides
C6=C7 Z: C11 and Cl4 on the same side

SMILES: C[S@](=O)/N=C/C=C\Cl

Atoms in the order of the SMILES: C3, S8, O2, N10, C11, C6, C7, Cl4

25
C11H12O2
H 5.640 -0.916 7.472
C 0.806 -0.849 2.001
H 3.363 -4.841 6.287
C 4.289 -0.900 5.943
H -2.597 -2.659 -4.418
C -3.207 -0.740 -4.834
C 1.277 -3.084 3.312
H -1.417 2.413 -6.831
O -0.951 -1.034 0.107
C 3.013 -3.103 5.273
H 0.256 -4.770 2.777
C 2.075 1.363 2.636
C 3.810 1.311 4.618
C -4.284 0.474 -2.426
H -4.592 -0.827 -6.348
H 0.673 -0.104 -6.285
C -0.929 0.917 -5.497
C -0.181 2.196 -3.036
H -2.274 2.640 0.532
O 1.452 3.766 -2.781
H -5.502 -0.778 -1.342
H -5.346 2.178 -2.901
C -1.957 1.233 -0.938
H 1.789 3.081 1.578
H 4.804 3.029 5.104

Bonds of each atom but hydrogen, with their lengths:
C2: C7 2.634, O9 2.590, C12 2.628
C4: H1 2.040, C10 2.633, C13 2.622
C6: H5 2.056, C14 2.904, H15 2.054, C17 2.894
C7: C2 2.634, C10 2.619, H11 2.042
O9: C2 2.590, C23 2.691
C10: H3 2.042, C4 2.633, C7 2.619
C12: C2 2.628, C13 2.635, H24 2.038
C13: C4 2.622, C12 2.635, H25 2.043
C14: C6 2.904, H21 2.056, H22 2.063, C23 2.864
C17: C6 2.894, H8 2.063, H16 2.057, C18 2.873
C18: C17 2.873, O20 2.280, C23 2.913
O20: C18 2.280
C23: O9 2.691, C14 2.864, C18 2.913, H19 2.059

Double bond: C18=O20
Aromatic bonds: C2:C7, C2:C12, C4:C10, C4:C13, C7:C10, C12:C13

SMILES: O=C1CCC[C@H]1Oc1ccccc1

Atoms in the order of the SMILES: O20, C18, C17, C6, C14, C23, O9, C2, C12, C13, C4, C10, C7